**Geometry (calculated, gas phase, Å, at the energy minimum)**

**C=C(F)CO/C=C/N, C5H8FNO**

16
C=C(F)CO/C=C/N
C -1.8364 -1.8850 1.6744
C -0.5442 -1.7752 1.4246
F 0.3434 -2.6431 1.9525
C 0.1637 -0.7678 0.5852
O -0.7821 0.1081 0.0324
C -0.2734 1.0819 -0.7815
C 1.0131 1.3127 -1.0570
N 1.4607 2.4275 -1.7992
H -2.5125 -1.1721 1.2350
H -2.2093 -2.6742 2.3068
H 0.8851 -0.2239 1.2055
H 0.7242 -1.2861 -0.2010
H -1.0652 1.7000 -1.1801
H 1.8036 0.6975 -0.6545
H 0.7014 2.9316 -2.2329
H 2.1279 2.1681 -2.5102

Rotational constants (GHz): 6.147, 0.831, 0.737

**Nc1ccc(C(=O)C(=O)CF)cc1, C9H8FNO2**

21
Nc1ccc(C(=O)C(=O)CF)cc1
N -2.3296 -2.4916 -2.1435
C -1.4442 -1.6876 -1.4558
C -0.1776 -1.4088 -1.9909
C 0.6860 -0.5645 -1.3266
C 0.3236 0.0239 -0.1067
C 1.2902 0.9296 0.5243
O 2.3378 1.2661 -0.0068
C 1.0513 1.5117 1.9243
O 0.3486 0.9987 2.7577
C 1.8522 2.7701 2.1930
F 1.5390 3.2656 3.4297
C -0.9426 -0.2519 0.4228
C -1.8150 -1.0921 -0.2460
H -3.0736 -2.8977 -1.6043
H -1.9300 -3.1229 -2.8147
H 0.1143 -1.8584 -2.9308
H 1.6608 -0.3430 -1.7370
H 1.6290 3.5197 1.4328
H 2.9161 2.5428 2.1468
H -1.2427 0.1840 1.3621
H -2.7934 -1.2939 0.1694

Rotational constants (GHz): 2.337, 0.372, 0.326

**C#C[C@@]1(S(C)(=O)=O)CCC[C@@H](B(O)O)C[C@@H]1N(C)c1nc[nH]n1, C13H21BN4O4S**

44
C#C[C@@]1(S(C)(=O)=O)CCC[C@@H](B(O)O)C[C@@H]1N(C)c1nc[nH]n1
C 1.3056 -2.8767 0.9019
C 1.3221 -1.8336 0.2989
C 1.3249 -0.5834 -0.4563
S 2.9424 0.2248 -0.1519
C 3.2497 0.1117 1.5831
O 3.9411 -0.5680 -0.8089
O 2.8082 1.6109 -0.5116
C 1.3486 -0.8910 -1.9720
C -0.0066 -1.2860 -2.5679
C -0.7855 -0.0918 -3.1226
C -1.3427 0.8855 -2.0841
B -2.6470 0.3882 -1.3312
O -3.4108 -0.6787 -1.7136
O -3.0549 1.0958 -0.2402
C -0.2958 1.3685 -1.0663
C 0.0782 0.2688 -0.0562
N 0.1264 0.7320 1.3310
C 0.4855 2.1142 1.6258
C -0.7859 0.1868 2.2037
N -1.4682 -0.9709 1.9539
C -2.1836 -1.1246 3.0493
N -1.9485 -0.1262 3.9052
N -1.0472 0.7486 3.3798
H 1.2793 -3.7927 1.4382
H 3.3981 -0.9317 1.8386
H 4.1635 0.6833 1.7321
H 2.4201 0.5383 2.1351
H 2.0746 -1.6861 -2.1200
H 1.7305 -0.0160 -2.5022
H 0.1876 -1.9723 -3.3931
H -0.5967 -1.8488 -1.8385
H -0.1169 0.4475 -3.7995
H -1.6008 -0.4555 -3.7575
H -1.6691 1.7763 -2.6375
H -3.0546 -1.1435 -2.4709
H -3.8384 0.7111 0.1590
H -0.7404 2.1909 -0.5107
H 0.5900 1.7652 -1.5619
H -0.7210 -0.4727 -0.0655
H -0.3885 2.7698 1.6110
H 0.9132 2.1657 2.6254
H 1.2180 2.4556 0.9030
H -2.8674 -1.9305 3.2514
H -2.3373 0.0411 4.8138

Rotational constants (GHz): 0.313, 0.249, 0.183

**C#C[C@@]1(S(C)(=O)=O)CCC[C@@H](B(O)O)C[C@H]1N(C)c1nc[nH]n1, C13H21BN4O4S**

44
C#C[C@@]1(S(C)(=O)=O)CCC[C@@H](B(O)O)C[C@H]1N(C)c1nc[nH]n1
C -2.1817 1.4162 2.1105
C -1.1501 1.2814 1.5004
C 0.1223 1.1471 0.8009
S 0.5244 2.7980 0.0662
C -0.8651 3.3431 -0.8837
O 1.6435 2.5937 -0.8078
O 0.6382 3.7168 1.1647
C 1.2882 0.9137 1.7966
C 0.9924 -0.0122 2.9728
C 0.3281 -1.3532 2.6475
C 0.6877 -1.9577 1.2741
B 0.4588 -3.5165 1.3651
O -0.7840 -4.0177 1.1230
O 1.4359 -4.4044 1.7287
C -0.1655 -1.3550 0.1512
C 0.1684 0.0645 -0.3091
N -0.6317 0.4256 -1.4740
C -2.0768 0.2543 -1.4486
C -0.0495 0.2495 -2.7066
N 1.2649 -0.0772 -2.8786
C 1.3868 -0.0921 -4.1901
N 0.2194 0.1956 -4.7716
N -0.7395 0.4171 -3.8310
H -3.0918 1.5317 2.6460
H -1.7699 3.2034 -0.2988
H -0.9023 2.8083 -1.8246
H -0.6778 4.4050 -1.0310
H 2.1282 0.5380 1.2124
H 1.5903 1.8777 2.2036
H 1.9520 -0.1946 3.4617
H 0.3745 0.5184 3.6983
H 0.5823 -2.0510 3.4501
H -0.7573 -1.2448 2.6795
H 1.7488 -1.7709 1.0658
H -0.8144 -4.9686 1.2503
H 2.2877 -3.9897 1.8623
H -0.0735 -1.9705 -0.7478
H -1.2135 -1.4128 0.4539
H 1.1986 0.0827 -0.6592
H -2.3748 -0.7514 -1.7570
H -2.5354 0.9639 -2.1344
H -2.4428 0.4458 -0.4459
H 2.2862 -0.3072 -4.7400
H -0.0101 0.2557 -5.7456

Rotational constants (GHz): 0.293, 0.219, 0.155

**C#C[C@@]1(S(C)(=O)=O)CCC[C@H](B(O)O)C[C@H]1N(C)c1nc[nH]n1, C13H21BN4O4S**

44
C#C[C@@]1(S(C)(=O)=O)CCC[C@H](B(O)O)C[C@H]1N(C)c1nc[nH]n1
C -0.0105 2.2782 3.1282
C -0.3889 1.4603 2.3283
C -0.9285 0.5156 1.3538
S -1.5894 -0.8891 2.3731
C -1.8790 -2.1895 1.2091
O -0.5915 -1.3263 3.3011
O -2.8689 -0.4732 2.8711
C -2.1600 1.1579 0.6786
C -1.8828 2.3421 -0.2415
C -1.2685 1.9481 -1.5823
C 0.2681 1.8603 -1.5917
B 0.6943 1.2471 -2.9895
O 0.7700 2.1213 -4.0390
O 0.9313 -0.0660 -3.2456
C 0.8877 1.1895 -0.3485
C 0.1143 0.0254 0.3038
N 1.0315 -0.9754 0.8519
C 1.9731 -0.5765 1.8948
C 1.4782 -1.9108 -0.0379
N 2.4568 -2.8132 0.2694
C 2.5237 -3.5548 -0.8164
N 1.6456 -3.1394 -1.7308
N 0.9577 -2.0598 -1.2581
H 0.3365 2.9815 3.8444
H -2.5835 -1.8553 0.4529
H -0.9411 -2.5212 0.7778
H -2.3273 -2.9801 1.8078
H -2.6808 0.3877 0.1027
H -2.8287 1.4597 1.4809
H -1.2580 3.0799 0.2678
H -2.8453 2.8238 -0.4210
H -1.5572 2.6707 -2.3465
H -1.7091 0.9944 -1.8949
H 0.6291 2.8928 -1.5934
H 0.9735 1.6619 -4.8568
H 0.8546 -0.6745 -2.4911
H 1.0735 1.9417 0.4193
H 1.8697 0.7933 -0.6186
H -0.4644 -0.4947 -0.4599
H 2.5441 -1.4510 2.1836
H 2.6597 0.1969 1.5400
H 1.4256 -0.2165 2.7562
H 3.1836 -4.3908 -0.9699
H 1.4812 -3.4719 -2.6630

Rotational constants (GHz): 0.305, 0.239, 0.167

**O=CC/C=C/C(F)(F)F, C5H5F3O**

14
O=CC/C=C/C(F)(F)F
O 0.9113 1.3012 -2.3318
C 0.7232 1.9964 -1.3661
C 0.4359 1.4661 0.0169
C 0.3667 -0.0226 0.0738
C -0.6565 -0.6840 0.6024
C -0.7152 -2.1717 0.6620
F -1.7629 -2.6422 -0.0283
F -0.8670 -2.5962 1.9255
F 0.3790 -2.7573 0.1747
H 0.7608 3.0966 -1.4455
H -0.4864 1.9284 0.3756
H 1.2332 1.8418 0.6674
H 1.1978 -0.5713 -0.3476
H -1.5198 -0.1851 1.0210

Rotational constants (GHz): 3.689, 0.718, 0.682